**Computed conformers (isolated molecules, atoms numbered as in the SMILES, hydrogens last, ±0.004 eV)**

CCc1cncnc1C:

conformer: shape | ΔE (eV)
1: C1-C2-C3-C4 91° | 0.000
2: C1-C2-C3-C4 1° | 0.015

CO/C=C/[C@@H]1C[C@H]1CN:

1: C1-O2-C3-C4 1°; C3-C4-C5-C6 -29°; C6-C7-C8-N9 151°; C7-C8-N9-H21 -54° | 0.000
2: C1-O2-C3-C4 0°; C3-C4-C5-C6 -31°; C6-C7-C8-N9 155°; C7-C8-N9-H21 180° | 0.001
3: C1-O2-C3-C4 1°; C3-C4-C5-C6 -30°; C6-C7-C8-N9 -85°; C7-C8-N9-H21 60° | 0.008
4: C1-O2-C3-C4 -1°; C3-C4-C5-C6 107°; C6-C7-C8-N9 153°; C7-C8-N9-H21 64° | 0.048
5: C1-O2-C3-C4 -1°; C3-C4-C5-C6 39°; C6-C7-C8-N9 -85°; C7-C8-N9-H21 61° | 0.081

CO/C=C\[C@@H]1C[C@@H]1CN:

1: C1-O2-C3-C4 -177°; C3-C4-C5-C6 158°; C6-C7-C8-N9 -152°; C7-C8-N9-H21 46° | 0.000
2: C1-O2-C3-C4 -167°; C3-C4-C5-C6 -1°; C6-C7-C8-N9 -153°; C7-C8-N9-H21 -177° | 0.049
3: C1-O2-C3-C4 25°; C3-C4-C5-C6 150°; C6-C7-C8-N9 -154°; C7-C8-N9-H21 -168° | 0.071
4: C1-O2-C3-C4 -179°; C3-C4-C5-C6 150°; C6-C7-C8-N9 84°; C7-C8-N9-H21 62° | 0.074
5: C1-O2-C3-C4 -164°; C3-C4-C5-C6 142°; C6-C7-C8-N9 82°; C7-C8-N9-H21 -55° | 0.075

CCOc1cccc(SCc2cccc3ncnc(SCS)c23)c1:

1: C1-C2-O3-C4 178°; C2-O3-C4-C5 3°; C7-C8-S9-C10 104°; C8-S9-C10-C11 -66°; S9-C10-C11-C12 100° | 0.000
2: C1-C2-O3-C4 78°; C2-O3-C4-C5 5°; C7-C8-S9-C10 -101°; C8-S9-C10-C11 -52°; S9-C10-C11-C12 -83° | 0.053
3: C1-C2-O3-C4 -82°; C2-O3-C4-C5 -174°; C7-C8-S9-C10 -162°; C8-S9-C10-C11 -76°; S9-C10-C11-C12 -21° | 0.081
4: C1-C2-O3-C4 -75°; C2-O3-C4-C5 -10°; C7-C8-S9-C10 40°; C8-S9-C10-C11 149°; S9-C10-C11-C12 99° | 0.101
5: C1-C2-O3-C4 178°; C2-O3-C4-C5 2°; C7-C8-S9-C10 178°; C8-S9-C10-C11 74°; S9-C10-C11-C12 2° | 0.164

CC(C)O[C@@H](c1cccc(S)c1)N(O)c1ncn[nH]1:

1: C1-C2-O4-C5 -74°; C2-O4-C5-C6 115°; O4-C5-C6-C7 5°; C9-C10-S11-H31 3°; O4-C5-N13-O14 -62° | 0.000
2: C1-C2-O4-C5 -85°; C2-O4-C5-C6 158°; O4-C5-C6-C7 -161°; C9-C10-S11-H31 0°; O4-C5-N13-O14 166°; hydrogen bond O14-H···N16 2.02 Å | 0.042
3: C1-C2-O4-C5 -62°; C2-O4-C5-C6 173°; O4-C5-C6-C7 -12°; C9-C10-S11-H31 178°; O4-C5-N13-O14 84°; hydrogen bond O14-H···N16 1.96 Å | 0.077
4: C1-C2-O4-C5 -159°; C2-O4-C5-C6 98°; O4-C5-C6-C7 1°; C9-C10-S11-H31 -179°; O4-C5-N13-O14 68°; hydrogen bond O14-H···N16 2.11 Å | 0.085
5: C1-C2-O4-C5 -155°; C2-O4-C5-C6 84°; O4-C5-C6-C7 -170°; C9-C10-S11-H31 3°; O4-C5-N13-O14 62°; hydrogen bond O14-H···O4 2.19 Å | 0.141

N#C[C@@H]1C[C@@H](N)CCC1=O:

1: C4-C5-N6-H15 -63° | 0.000
2: C4-C5-N6-H15 -64° | 0.009
3: C4-C5-N6-H15 61° | 0.116
4: C4-C5-N6-H15 -164° | 0.120
5: C4-C5-N6-H15 -53° | 0.158